# Calculated conformers (isolated molecules, atoms numbered as in the SMILES, hydrogens last, machine-learned potential, ±0.1 kcal/mol)

## COC(=O)[C@@H](O)CCc1ccccc1

conformer  shape                                                                                                                    relative energy (kcal/mol)
1          C1-O2-C3-O4 -5°; O2-C3-C5-O6 -179°; C3-C5-O6-H19 -6°; C3-C5-C7-C8 -64°; C5-C7-C8-C9 74°; hydrogen bond O6-H···O4 2.03 Å  0.00
2          C1-O2-C3-O4 0°; O2-C3-C5-O6 177°; C3-C5-O6-H19 0°; C3-C5-C7-C8 -177°; C5-C7-C8-C9 -62°; hydrogen bond O6-H···O4 2.04 Å   0.51
3          C1-O2-C3-O4 -1°; O2-C3-C5-O6 173°; C3-C5-O6-H19 6°; C3-C5-C7-C8 179°; C5-C7-C8-C9 178°; hydrogen bond O6-H···O4 2.05 Å   1.36
4          C1-O2-C3-O4 0°; O2-C3-C5-O6 163°; C3-C5-O6-H19 17°; C3-C5-C7-C8 74°; C5-C7-C8-C9 61°; hydrogen bond O6-H···O4 2.07 Å     2.30
5          C1-O2-C3-O4 5°; O2-C3-C5-O6 10°; C3-C5-O6-H19 -21°; C3-C5-C7-C8 -78°; C5-C7-C8-C9 60°                                    2.63

## COCCOC(=O)/C=C/[N+](=O)[O-]

conformer  shape                                                                                    relative energy (kcal/mol)
1          C1-O2-C3-C4 -179°; O2-C3-C4-O5 65°; C3-C4-O5-C6 81°; C4-O5-C6-O7 0°; O5-C6-C8-C9 179°    0.00
2          C1-O2-C3-C4 180°; O2-C3-C4-O5 -70°; C3-C4-O5-C6 176°; C4-O5-C6-O7 1°; O5-C6-C8-C9 179°   0.06
3          C1-O2-C3-C4 -77°; O2-C3-C4-O5 -61°; C3-C4-O5-C6 98°; C4-O5-C6-O7 7°; O5-C6-C8-C9 178°    0.13
4          C1-O2-C3-C4 -178°; O2-C3-C4-O5 65°; C3-C4-O5-C6 80°; C4-O5-C6-O7 2°; O5-C6-C8-C9 4°      0.24
5          C1-O2-C3-C4 -179°; O2-C3-C4-O5 68°; C3-C4-O5-C6 -180°; C4-O5-C6-O7 -2°; O5-C6-C8-C9 -5°  0.33

## N=CCc1ccc(C(F)(F)F)cc1

conformer  shape                                                relative energy (kcal/mol)
1          N1-C2-C3-C4 116°; C2-C3-C4-C5 107°; C6-C7-C8-F9 88°  0.00
2          N1-C2-C3-C4 0°; C2-C3-C4-C5 89°; C6-C7-C8-F9 88°     0.32
3          N1-C2-C3-C4 122°; C2-C3-C4-C5 -65°; C6-C7-C8-F9 89°  1.33

## Oc1ccc2c(n1)CCC[C@@H]2OC(F)(F)F

conformer  shape                                                            relative energy (kcal/mol)
1          H17-O1-C2-C3 -180°; C10-C11-O12-C13 106°; C11-O12-C13-F14 -177°  0.00
2          H17-O1-C2-C3 -180°; C10-C11-O12-C13 105°; C11-O12-C13-F14 64°    0.41
3          H17-O1-C2-C3 -180°; C10-C11-O12-C13 -48°; C11-O12-C13-F14 79°    2.90
4          H17-O1-C2-C3 -180°; C10-C11-O12-C13 -57°; C11-O12-C13-F14 73°    3.95